## Reaction enthalpies from bond strengths (calculated, isolated molecules, 298.15 K, bond dissociation enthalpies in kJ/mol, machine-learned potential, ±2 kJ/mol)

C=C(C)C=C=CCCCl + Cl → ClCCCl + C=C=CC(=C)C; broken C-C in C=C(C)C=C=CCCCl 305.6, Cl-H in Cl 431.1; formed C-Cl in ClCCCl 350.0, C-H in C=C=CC(=C)C 351.5; ΔH 736.7 - 701.5 = 35.2 kJ/mol

CC(C)C1CCC(=O)C(S)C1 + CCl → CC + CC(Cl)C1CCC(=O)C(S)C1; broken C-C in CC(C)C1CCC(=O)C(S)C1 364.2, C-Cl in CCl 349.7; formed C-C in CC 376.5, C-Cl in CC(Cl)C1CCC(=O)C(S)C1 353.1; ΔH 713.9 - 729.6 = -15.7 kJ/mol

CNS(=O)(=O)c1cccc(OC)c1 + O → COc1cccc(S(=O)(=O)NCO)c1 + [H][H]; broken C-H in CNS(=O)(=O)c1cccc(OC)c1 400.7, O-H in O 496.4; formed C-O in COc1cccc(S(=O)(=O)NCO)c1 398.3, H-H in [H][H] 435.4; ΔH 897.1 - 833.7 = 63.4 kJ/mol